Calculated positions (Å), relaxed molecules. Atoms in no particular order

atom  x (Å)   y (Å)   z (Å)
H1    -4.199  2.930   0.366
C2    1.153   -2.087  -0.875
C3    -1.362  -0.300  -1.144
H4    -2.745  3.595   1.143
H5    3.392   -0.034  0.759
C6    -0.698  0.282   0.082
O7    -2.226  -1.290  -0.852
H8    1.556   -0.856  2.330
H9    -2.614  -1.565  -1.692
H10   1.077   0.678   -1.036
C11   0.827   0.286   -0.047
H12   3.282   -0.363  -0.972
H13   1.218   1.000   0.685
C14   3.058   -0.762  0.017
H15   0.258   -1.882  1.702
H16   0.115   -2.391  -0.753
H17   3.638   -1.676  0.155
C18   1.563   -1.045  0.165
H19   1.283   -1.702  -1.887
C20   1.301   -1.594  1.567
O21   -2.592  1.708   0.302
C22   -1.187  1.715   0.214
C23   -3.118  3.015   0.293
H24   1.911   -2.482  1.742
H25   -0.863  2.290   -0.663
H26   -2.857  3.537   -0.631
H27   -1.027  -0.278  0.957
O28   -1.164  0.079   -2.269
H29   1.770   -2.980  -0.767
H30   -0.749  2.172   1.109

Bonds of each atom but hydrogen, with their lengths:
C2: H16 1.088, C18 1.528, H19 1.091, H29 1.091
C3: C6 1.511, O7 1.346, O28 1.204
C6: C3 1.511, C11 1.530, C22 1.520, H27 1.090
O7: C3 1.346, H9 0.965
C11: C6 1.530, H10 1.093, H13 1.095, C18 1.536
C14: H5 1.092, H12 1.090, H17 1.091, C18 1.529
C18: C2 1.528, C11 1.536, C14 1.529, C20 1.528
C20: H8 1.092, H15 1.090, C18 1.528, H24 1.091
O21: C22 1.408, C23 1.409
C22: C6 1.520, O21 1.408, H25 1.098, H30 1.096
C23: H1 1.087, H4 1.095, O21 1.409, H26 1.093
O28: C3 1.204

Double bond: C3=O28

SMILES: COC[C@H](CC(C)(C)C)C(=O)O

Atoms in the order of the SMILES: C23, O21, C22, C6, C11, C18, C2, C20, C14, C3, O28, O7


atom  x (Å)   y (Å)   z (Å)
O1    -2.195  -2.446  -1.660
C2    -5.213  -1.482  -0.281
H3    -6.097  -1.565  0.303
O4    -0.622  2.163   -0.750
C5    2.698   -0.346  1.551
C6    1.496   -0.274  0.860
H7    3.800   2.827   1.043
C8    1.943   2.034   0.313
H9    1.621   2.947   -0.165
C10   3.527   0.774   1.609
C11   -4.208  -1.381  -0.937
C12   -2.987  -1.277  -1.749
H13   0.856   -1.143  0.828
C14   -0.916  -0.178  -0.885
H15   -2.661  0.871   -1.370
C16   1.112   0.914   0.238
H17   -0.426  -1.137  -0.829
N18   5.780   0.640   2.885
C19   -0.189  1.055   -0.491
H20   2.996   -1.260  2.042
C21   4.773   0.700   2.315
H22   -2.775  -3.204  -1.754
C23   3.149   1.968   0.988
H24   -3.291  -1.107  -2.788
C25   -2.174  -0.095  -1.316

Bonds of each atom but hydrogen, with their lengths:
O1: C12 1.415, H22 0.959
C2: H3 1.063, C11 1.204
O4: C19 1.217
C5: C6 1.388, C10 1.395, H20 1.079
C6: C5 1.388, H13 1.080, C16 1.395
C8: H9 1.080, C16 1.397, C23 1.384
C10: C5 1.395, C21 1.434, C23 1.398
C11: C2 1.204, C12 1.470
C12: O1 1.415, C11 1.470, H24 1.096, C25 1.499
C14: H17 1.078, C19 1.485, C25 1.332
C16: C6 1.395, C8 1.397, C19 1.498
N18: C21 1.159
C19: O4 1.217, C14 1.485, C16 1.498
C21: C10 1.434, N18 1.159
C23: H7 1.079, C8 1.384, C10 1.398
C25: C12 1.499, C14 1.332, H15 1.083

Double bonds: O4=C19, C14=C25
Triple bonds: C2#C11, N18#C21
Aromatic bonds: C5:C6, C5:C10, C6:C16, C8:C16, C8:C23, C10:C23

SMILES: C#C[C@H](O)/C=C/C(=O)c1ccc(C#N)cc1

Atoms in the order of the SMILES: C2, C11, C12, O1, C25, C14, C19, O4, C16, C8, C23, C10, C21, N18, C5, C6